**Computed geometry (isolated molecules, Å, at the energy minimum)**

27
C9H16S2
H -0.1549 2.1227 1.8010
H -2.2341 0.3451 -2.2165
C 1.0376 1.4171 0.1471
C -0.1179 0.4525 -1.8441
H 0.7875 -0.0905 -2.1385
H -0.8387 -0.1892 2.2873
C 0.8990 1.9754 1.5624
H -0.0264 1.4569 -2.2624
H 2.0164 -1.0518 1.7039
S -1.7112 -1.7139 -0.1574
H -1.0676 1.0778 -0.0271
S 1.6871 1.0198 2.8780
H -2.4013 -2.1174 -2.3658
C -1.5097 -1.6513 -1.9485
H -0.6499 -2.2648 -2.2265
H 1.1033 2.2654 -0.5385
H 1.3978 -1.2381 3.3334
H -1.2348 -0.2475 -3.5403
C -0.1460 0.5595 -0.3160
C -0.1919 -0.8340 0.3185
C -1.3364 -0.2299 -2.4526
C 1.2735 -0.6762 2.4087
H 0.6476 -1.4197 -0.0747
H -0.4579 -1.8918 2.1443
H 1.3820 2.9492 1.6347
H 1.9773 0.8680 0.0432
C -0.1305 -0.8932 1.8465
SMILES: C1CS[C@@H]2CCSCC[C@H]2C1

25
C8H15NS
C -0.7071 -0.0994 1.6497
H 0.6210 -1.1445 -3.5888
H -0.7679 1.2052 -0.7872
H 1.0360 0.6146 2.6793
N 0.1474 2.1640 1.5185
H 0.8595 -2.4202 -1.4811
H -0.7129 -2.7277 -2.2115
H 1.9374 1.4941 0.5655
C 0.1167 -0.8113 -2.6828
H 1.0380 2.7766 -0.2644
C -0.0093 -0.4619 0.3399
C -0.7915 -1.5195 -0.4318
C -0.1048 -1.9659 -1.7178
C 0.9292 1.8671 0.3259
H -1.7813 -1.1157 -0.6714
H -0.8369 -0.3663 -2.9746
C 0.0454 0.9965 2.3858
H 0.9840 -0.8632 0.5758
H -0.9554 -2.3839 0.2159
H -1.7202 0.2513 1.4372
S 1.1717 0.4788 -1.9847
H -0.7883 -0.9888 2.2783
H 0.5685 2.9345 2.0182
C 0.2051 0.8041 -0.4879
H -0.4841 1.2819 3.2939
SMILES: C1CS[C@@H]2CNCC[C@H]2C1

29
C9H17NOS
H -2.5968 1.7115 -0.0844
H 1.9301 -2.4924 -0.0541
H 0.9348 0.6145 2.9962
H -4.0255 0.6823 -0.1448
C -0.5600 -0.2725 0.8026
C 0.0697 1.0835 1.2125
C 2.1924 -1.4346 -0.0364
C -2.4804 0.1470 -1.5725
C -0.9616 0.1467 -1.6865
H 3.2166 -1.3414 -0.4158
N 1.2177 1.0014 2.1058
H 1.5827 0.3923 -0.9971
H -0.1684 -1.0284 1.4803
C 2.3731 0.3078 1.6259
C 1.2626 -0.6515 -0.9503
C -2.9396 0.6840 -0.2279
H -0.6707 -0.2085 -2.6777
H 2.7566 0.8192 0.7409
H -0.6836 1.6859 1.7178
H 3.1302 0.3446 2.4072
H 1.4132 -1.0442 -1.9602
H -0.6019 1.1792 -1.6166
H 0.3773 1.6451 0.3281
S -2.3459 -0.3493 1.1267
H -2.8637 -0.8675 -1.6994
H -2.9022 0.7609 -2.3720
H -0.5773 -1.7389 -0.7441
C -0.2352 -0.7043 -0.6391
O 2.1557 -1.0723 1.3347
SMILES: C1CS[C@@H]2CNCOCC[C@@H]2C1

27
C9H15NOS
H -1.1472 -1.8221 -1.5193
H -3.0724 1.5647 0.7887
O 0.1698 2.3751 1.3260
H -0.4100 -1.0236 0.7167
C -1.5504 0.4671 -0.3327
C 2.2896 -1.5892 -1.3586
H 0.8511 -2.9496 -0.5429
S 2.4764 -0.5978 0.1340
C -0.2025 -1.2854 -1.4121
N -1.5488 0.8663 2.2014
H 2.0335 1.6748 1.4152
H -1.5866 3.0450 2.0623
C 1.0353 1.2525 1.3101
H 0.8896 -2.9038 -2.3043
H -2.3586 -0.2029 -0.6361
H -0.1089 -0.6432 -2.2959
H 3.1112 -2.3040 -1.3348
C -0.2923 -0.3928 -0.1685
H -1.4014 1.1618 -1.1662
C -2.0346 1.2580 0.8554
C 0.9431 -2.2858 -1.4048
H -2.2600 0.9795 2.9113
H 2.4237 -0.9518 -2.2349
H 1.0997 1.1203 -0.8280
H 0.8315 0.6031 2.1608
C 0.9803 0.4379 0.0199
C -1.1612 2.1459 1.6374
SMILES: C1CS[C@@H]2CO[C@@H]3N[C@@H]3C[C@H]2C1

27
C9H15NOS
H -1.2704 -1.8779 -1.3957
H 1.4998 -0.8106 -2.1126
H 1.9758 0.3816 2.3519
C -1.0107 1.8524 0.5250
H -0.0886 -2.6578 -2.4360
C -0.2004 -1.9949 -1.5750
H -0.2074 2.5768 0.4384
H -0.0186 -3.6153 -0.1452
C 0.4395 -2.6515 -0.3624
C -1.1227 0.9614 -0.6690
H -1.3863 1.4670 -1.5998
C 0.9744 -0.1290 0.5198
C 0.4384 -0.6484 -1.8998
H -0.0044 -0.2441 -2.8121
H 1.9904 -0.4091 0.2158
N -2.0028 2.2144 1.5699
H -1.6985 3.0926 1.9765
H -1.5069 0.1905 1.8608
H -1.8505 0.1705 -0.4882
H 0.9418 1.2490 -1.0858
O 0.1494 1.2177 2.5466
C -1.0225 1.1556 1.8027
S 0.2291 -1.6681 1.1390
H 1.6886 1.7496 1.2640
C 1.2442 0.8455 1.6923
C 0.3137 0.3992 -0.7888
H 1.5058 -2.8170 -0.5324
SMILES: C1CS[C@@H]2CO[C@H]3N[C@@H]3C[C@@H]2C1

24
C8H14OS
H -1.9414 -1.4758 -1.5081
H -0.3258 0.2219 -2.0193
H 0.4370 -1.6421 -0.7192
H -2.7727 0.0934 -1.4390
C 1.7436 -0.0622 -0.1497
H 0.4449 -1.6933 1.7256
C -0.6555 0.1488 -0.9786
H -1.5247 -2.5884 0.5433
H -2.0572 -1.7904 2.0348
H 1.4682 1.3813 1.4414
H 2.1400 -0.0494 -1.1701
C -1.5978 -1.6229 1.0633
H -0.2993 -0.0920 1.7929
S -0.8284 1.8402 -0.3419
C 1.7893 1.3605 0.3991
H 1.2418 2.3253 -1.4549
C -0.2177 -1.0025 1.1992
C -2.0205 -0.5282 -0.9570
C 0.9163 2.3047 -0.4122
O -2.4828 -0.7750 0.3521
H 2.8214 1.7173 0.3720
H 0.9655 3.3221 -0.0271
C 0.3500 -0.6885 -0.1820
H 2.4056 -0.7047 0.4352
SMILES: C1CS[C@@H]2COCC[C@@H]2C1